# Deprotonation enthalpies (calculated, isolated molecules, 298.15 K, ±0.5 kcal/mol)

## CC(=O)NCC(=O)CC(O)C=O

ion formed: atom, deprotonation enthalpy (kcal/mol)
CC(=O)N[CH-]C(=O)CC(O)C=O: C, 335.9
CC(=O)NCC(=O)C[C-](O)C=O: C, 338.8
CC(=O)NCC(=O)[CH-]C(O)C=O: C, 340.9
CC(=O)[N-]CC(=O)CC(O)C=O: N, 341.7
CC(=O)NCC(=O)CC([O-])C=O: O, 349.4
[CH2-]C(=O)NCC(=O)CC(O)C=O: C, 357.5

## CC(=O)OC(O)CC(=O)CCO

CC(=O)OC(O)[CH-]C(=O)CCO: C, 342.7
CC(=O)OC(O)CC(=O)[CH-]CO: C, 351.4
[CH2-]C(=O)OC(O)CC(=O)CCO: C, 353.3
CC(=O)OC(O)CC(=O)CC[O-]: O, 361.7

## CC(C)CC(=O)CC(O)CF

CC(C)[CH-]C(=O)CC(O)CF: C, 349.7
CC(C)CC(=O)[CH-]C(O)CF: C, 350.5
CC(C)CC(=O)CC([O-])CF: O, 361.5